Reaction enthalpies from bond strengths (computed, isolated molecules, 298.15 K, bond dissociation enthalpies in kJ/mol, from a machine-learned potential, ±3 kJ/mol)

C#Cc1ccc2ccc(C(C)C)nc2c1 + bromine, BrBr → CC(C)Br + C#Cc1ccc2ccc(Br)nc2c1
Broken: C-C in C#Cc1ccc2ccc(C(C)C)nc2c1 407, Br-Br in bromine, BrBr 192
Formed: C-Br in CC(C)Br 298, C-Br in C#Cc1ccc2ccc(Br)nc2c1 322
ΔH = 599 - 620 = -21 kJ/mol

C#Cc1ccc2ccc(C(F)(F)F)cc2n1 + hydrogen, [H][H] → fluoroform, FC(F)F + C#Cc1ccc2ccccc2n1
Broken: C-C in C#Cc1ccc2ccc(C(F)(F)F)cc2n1 461, H-H in hydrogen, [H][H] 435
Formed: C-H in fluoroform, FC(F)F 446, C-H in C#Cc1ccc2ccccc2n1 472
ΔH = 896 - 918 = -22 kJ/mol

C#Cc1ccc2ccc(C(F)(F)F)nc2c1 + chloromethane, CCl → propyne, C#CC + FC(F)(F)c1ccc2ccc(Cl)cc2n1
Broken: C-C in C#Cc1ccc2ccc(C(F)(F)F)nc2c1 583, C-Cl in chloromethane, CCl 350
Formed: C-C in propyne, C#CC 528, C-Cl in FC(F)(F)c1ccc2ccc(Cl)cc2n1 403
ΔH = 933 - 931 = 2 kJ/mol

C#Cc1ccc2ccc(C)cc2n1 + ammonia, N → aminoacetylene, C#CN + Cc1ccc2cccnc2c1
Broken: C-C in C#Cc1ccc2ccc(C)cc2n1 553, N-H in ammonia, N 449
Formed: C-N in aminoacetylene, C#CN 505, C-H in Cc1ccc2cccnc2c1 444
ΔH = 1002 - 949 = 53 kJ/mol

C#Cc1ccc2ccc(C)nc2c1 + hydrogen chloride, Cl → C#Cc1cc(Cl)c2ccc(C)nc2c1 + hydrogen, [H][H]
Broken: C-H in C#Cc1ccc2ccc(C)nc2c1 473, Cl-H in hydrogen chloride, Cl 431
Formed: C-Cl in C#Cc1cc(Cl)c2ccc(C)nc2c1 405, H-H in hydrogen, [H][H] 435
ΔH = 904 - 840 = 64 kJ/mol